Conformers of C[C@@H]1C[C@H](CO)Cc2[nH]cc(F)c21, calculated (gas phase, atoms numbered as in the SMILES, hydrogens last, from a machine-learned potential, ±0.4 kJ/mol)

{"conformer": "1", "shape": "C3-C4-C5-O6 180°; C4-C5-O6-H23 -180°", "relative_energy_kj_per_mol": 0.0}
{"conformer": "2", "shape": "C3-C4-C5-O6 -179°; C4-C5-O6-H23 -68°", "relative_energy_kj_per_mol": 0.7}
{"conformer": "3", "shape": "C3-C4-C5-O6 65°; C4-C5-O6-H23 -179°", "relative_energy_kj_per_mol": 2.2}
{"conformer": "4", "shape": "C3-C4-C5-O6 62°; C4-C5-O6-H23 64°", "relative_energy_kj_per_mol": 2.3}
{"conformer": "5", "shape": "C3-C4-C5-O6 -61°; C4-C5-O6-H23 177°", "relative_energy_kj_per_mol": 2.5}